## Dissociation curves, computed (isolated molecules, molecules kept rigid in the shapes that they have in contact, zero with the same shapes far apart, ±0.1 kcal/mol)

### C[P@@H]C#N and N, P···N

| distance (Å) | interaction energy (kcal/mol) |
| --- | --- |
| 3.66 | -2.9 |
| 3.86 | -4.4 |
| 4.06 | -4.7 |
| 4.26 | -4.5 |
| 4.46 | -4.1 |
| 4.76 | -3.3 |
| 5.06 | -2.5 |
| 5.56 | -1.6 |
| 6.06 | -1.1 |
| 7.06 | -0.5 |
| 8.06 | -0.3 |
| 10.06 | -0.1 |

### C=CCCN and O=c1cccc[nH]1, N···H

| distance (Å) | interaction energy (kcal/mol) |
| --- | --- |
| 1.50 | -5.4 |
| 1.70 | -10.7 |
| 1.90 | -11.9 |
| 2.10 | -11.2 |
| 2.30 | -9.8 |
| 2.60 | -7.5 |
| 2.90 | -5.5 |
| 3.40 | -3.2 |
| 3.90 | -1.9 |
| 4.90 | -0.7 |
| 5.90 | -0.3 |
| 7.90 | -0.1 |

### SC1=C[C@@H](Br)C1 and c1ccccc1, Br···C

| distance (Å) | interaction energy (kcal/mol) |
| --- | --- |
| 3.42 | -3.5 |
| 3.62 | -4.7 |
| 3.82 | -5.0 |
| 4.02 | -4.8 |
| 4.22 | -4.4 |
| 4.52 | -3.7 |
| 4.82 | -3.0 |
| 5.32 | -2.0 |
| 5.82 | -1.4 |
| 6.82 | -0.7 |
| 7.82 | -0.3 |
| 9.82 | -0.1 |

### CO[C@@](C)(O)F and O=c1cccc[nH]1, H···O

| distance (Å) | interaction energy (kcal/mol) |
| --- | --- |
| 1.34 | -4.9 |
| 1.54 | -15.5 |
| 1.74 | -17.7 |
| 1.94 | -16.6 |
| 2.14 | -14.3 |
| 2.44 | -10.7 |
| 2.74 | -7.8 |
| 3.24 | -4.6 |
| 3.74 | -2.9 |
| 4.74 | -1.3 |
| 5.74 | -0.6 |
| 7.74 | -0.2 |